Bonds broken and formed (calculated, isolated molecules, 298.15 K, bond dissociation enthalpies in kcal/mol, ±0.4 kcal/mol):

[N-]=[N+]=NC=CN + C (methane) → CN=[N+]=[N-] (methyl azide) + C=CN; broken N-C in [N-]=[N+]=NC=CN 88.2, C-H in C (methane) 104.7; formed N-C in CN=[N+]=[N-] (methyl azide) 71.0, C-H in C=CN 112.8; ΔH 192.9 - 183.8 = 9.1 kcal/mol